## Computed enthalpies of isomers (isolated molecules, 298.15 K)

### C8H12N4O5 (±0.3 kcal/mol)

isomer: enthalpy above the lowest of these (kcal/mol)
C[C@](OCCO)(C(N)=O)c1nc(/C=N\O)no1: 2.7
C[C@](OCCO)(C(N)=O)c1nc(/C=N/O)no1: 0.0

### C5H7BrOS (±0.18 kcal/mol)

O=C(/C=C\CS)CBr: 0.8
O=C(/C=C/CS)CBr: 0.0

### C18H18 (±0.3 kcal/mol)

C(=C\C1CCC1)/c1cccc(-c2ccccc2)c1: 0.0
C(=C/C1CCC1)/c1cccc(-c2ccccc2)c1: 1.4

### C6H12N2O2 (±0.2 kcal/mol)

CC(C)C/C(=N\O)C(N)=O: 0.0
CC(C)C/C(=N/O)C(N)=O: 3.4

### C13H23N3O6S (±0.3 kcal/mol)

COC(=O)CO[C@H]1C[C@H]([C@H](O)[C@@H]2CNCN2)SCC[C@H]1[N+](=O)[O-]: 0.1
COC(=O)CO[C@H]1C[C@H]([C@H](O)[C@H]2CNCN2)SCC[C@@H]1[N+](=O)[O-]: 5.5
COC(=O)CO[C@H]1C[C@@H]([C@H](O)[C@H]2CNCN2)SCC[C@H]1[N+](=O)[O-]: 4.3
COC(=O)CO[C@H]1C[C@H]([C@@H](O)[C@@H]2CNCN2)SCC[C@H]1[N+](=O)[O-]: 0.0

### C7H12O3 (±0.2 kcal/mol)

COC(=O)[C@H]1CC[C@H](O)C1: 1.7
COC(=O)[C@H]1CC[C@@H](O)C1: 0.0

### C4H7BrS (±0.16 kcal/mol)

SC/C=C/CBr: 0.0
SC/C=C\CBr: 1.2

### C5H7BrO2 (±0.18 kcal/mol)

CCOC(=O)/C=C/Br: 0.0
CCOC(=O)/C=C\Br: 3.0